## Vibrations of COC(=O)C/N=C\CC(N)=O, C6H10N2O3, calculated (isolated molecules, harmonic)

Vibrational wavenumbers, cm⁻¹: 26, 49, 78, 106, 127, 159, 183, 223, 258, 323, 401, 410, 421, 470, 542, 575, 626, 647, 728, 758, 842, 895, 926, 986, 997, 1028, 1065, 1086, 1139, 1186, 1206, 1218, 1246, 1264, 1285, 1388, 1392, 1420, 1467, 1482, 1498, 1499, 1507, 1645, 1713, 1770, 1785, 3020, 3070, 3076, 3108, 3129, 3140, 3155, 3188, 3548, 3712
Zero-point energy: 106.1 kcal/mol
Entropy at 298.15 K (vibrations below 60 cm^-1 counted as 60): 451.0 J/(mol K)
Rotational constants (GHz): 2.200, 0.589, 0.494